Bond dissociation enthalpy by substituent (calculated, gas phase, 298.15 K, machine-learned potential, ±2 kJ/mol):

substituent: molecule | product | bond dissociation enthalpy (kJ/mol)
ethyl: CCc1ccc(C)o1 | CCc1c[c]c(C)o1 + [H] | 500.2
isopropyl: Cc1ccc(C(C)C)o1 | Cc1[c]cc(C(C)C)o1 + [H] | 500.2
aminomethyl: Cc1ccc(CN)o1 | Cc1[c]cc(CN)o1 + [H] | 500.4
benzyl: Cc1ccc(Cc2ccccc2)o1 | Cc1[c]cc(Cc2ccccc2)o1 + [H] | 500.4
vinyl: C=Cc1ccc(C)o1 | C=Cc1c[c]c(C)o1 + [H] | 501.3
H: Cc1ccco1 (2-methylfuran) | Cc1[c]cco1 + [H] | 501.4
acetyl: CC(=O)c1ccc(C)o1 | CC(=O)c1c[c]c(C)o1 + [H] | 502.0
methylsulfonyl: Cc1ccc(S(C)(=O)=O)o1 | Cc1[c]cc(S(C)(=O)=O)o1 + [H] | 503.1

methylthio: COc1ccc(SC)o1 | COc1[c]cc(SC)o1 + [H] | 504.2
methoxy: COc1ccc(OC)o1 | COc1[c]cc(OC)o1 + [H] | 504.7
aminomethyl: COc1ccc(CN)o1 | COc1[c]cc(CN)o1 + [H] | 504.7
isopropyl: COc1ccc(C(C)C)o1 | COc1[c]cc(C(C)C)o1 + [H] | 504.7
benzyl: COc1ccc(Cc2ccccc2)o1 | COc1[c]cc(Cc2ccccc2)o1 + [H] | 504.9
H: COc1ccco1 (2-methoxyfuran) | COc1[c]cco1 + [H] | 505.6
nitro: COc1ccc([N+](=O)[O-])o1 | COc1[c]cc([N+](=O)[O-])o1 + [H] | 507.6
cyano: COc1ccc(C#N)o1 | COc1[c]cc(C#N)o1 + [H] | 508.2

4-methylphenyl: CC(=O)OC(Cc1ccc(C)cc1)c1ccco1 | [CH2]C(=O)OC(Cc1ccc(C)cc1)c1ccco1 + [H] | 412.0
H: CC(=O)OC(C)c1ccco1 | [CH2]C(=O)OC(C)c1ccco1 + [H] | 412.3
hydroxy: CC(=O)OC(CO)c1ccco1 | [CH2]C(=O)OC(CO)c1ccco1 + [H] | 412.4
chloro: CC(=O)OC(CCl)c1ccco1 | [CH2]C(=O)OC(CCl)c1ccco1 + [H] | 412.9
formyl: CC(=O)OC(CC=O)c1ccco1 | [CH2]C(=O)OC(CC=O)c1ccco1 + [H] | 413.0
cyano: CC(=O)OC(CC#N)c1ccco1 | [CH2]C(=O)OC(CC#N)c1ccco1 + [H] | 413.0
isopropenyl: C=C(C)CC(OC(C)=O)c1ccco1 | [CH2]C(=O)OC(CC(=C)C)c1ccco1 + [H] | 414.3